Bond dissociation enthalpy by substituent (computed, isolated molecules, 298.15 K, from a machine-learned potential, ±0.5 kcal/mol):

substituent: molecule | product | bond dissociation enthalpy (kcal/mol)
fluoromethyl: CSc1cccc(CCF)c1 | CSc1cc[c]c(CCF)c1 + [H] | 113.3
mercapto: CSc1cccc(CS)c1 | CSc1cc[c]c(CS)c1 + [H] | 113.5
propargyl: C#CCCc1cccc(SC)c1 | C#CCCc1[c]ccc(SC)c1 + [H] | 113.1
phenyl: CSc1cccc(Cc2ccccc2)c1 | CSc1cc[c]c(Cc2ccccc2)c1 + [H] | 113.3
4-aminophenyl: CSc1cccc(Cc2ccc(N)cc2)c1 | CSc1cc[c]c(Cc2ccc(N)cc2)c1 + [H] | 113.1
cyano: CSc1cccc(CC#N)c1 | CSc1cc[c]c(CC#N)c1 + [H] | 113.5
allyl: C=CCCc1cccc(SC)c1 | C=CCCc1[c]ccc(SC)c1 + [H] | 113.2
benzyl: CSc1cccc(CCc2ccccc2)c1 | CSc1cc[c]c(CCc2ccccc2)c1 + [H] | 113.2
2-thienyl: CSc1cccc(Cc2cccs2)c1 | CSc1cc[c]c(Cc2cccs2)c1 + [H] | 113.3
ethyl: CCCc1cccc(SC)c1 | CCCc1[c]ccc(SC)c1 + [H] | 113.2
methylsulfonyl: CSc1cccc(CS(C)(=O)=O)c1 | CSc1cc[c]c(CS(C)(=O)=O)c1 + [H] | 113.6
H: CSc1cccc(C)c1 | CSc1cc[c]c(C)c1 + [H] | 112.9
hydroxy: CSc1cccc(CO)c1 | CSc1cc[c]c(CO)c1 + [H] | 113.4
chloromethyl: CSc1cccc(CCCl)c1 | CSc1cc[c]c(CCCl)c1 + [H] | 113.4
oxiranyl: CSc1cccc(CC2CO2)c1 | CSc1cc[c]c(CC2CO2)c1 + [H] | 113.3
carboxymethyl: CSc1cccc(CCC(=O)O)c1 | CSc1cc[c]c(CCC(=O)O)c1 + [H] | 113.1